**Acidities (calculated, isolated molecules, 298.15 K, machine-learned potential, ±2 kJ/mol)**

CC(=O)NC(O)C(=O)OCc1ccccc1

| ion formed | atom | deprotonation enthalpy (kJ/mol) |
| --- | --- | --- |
| CC(=O)[N-]C(O)C(=O)OCc1ccccc1 | N | 1445.2 |
| CC(=O)NC([O-])C(=O)OCc1ccccc1 | O | 1473.0 |
| [CH2-]C(=O)NC(O)C(=O)OCc1ccccc1 | C | 1510.0 |
| CC(=O)N[C-](O)C(=O)OCc1ccccc1 | C | 1511.5 |

CC(=O)ON1CCN(C#N)CC1

| ion formed | atom | deprotonation enthalpy (kJ/mol) |
| --- | --- | --- |
| [CH2-]C(=O)ON1CCN(C#N)CC1 | C | 1514.3 |

CCc1cnccc1C(N)=O

| ion formed | atom | deprotonation enthalpy (kJ/mol) |
| --- | --- | --- |
| CCc1cnccc1C([NH-])=O | N | 1457.7 |